Reaction energies (computed, gas phase, 298.15 K, ±0.7 kcal/mol)

| reaction | heat of reaction (kcal/mol) |
| --- | --- |
| NNc1ccsc1S(N)(=O)=O + ClCl (chlorine) = NNc1cc(Cl)sc1S(N)(=O)=O + Cl (hydrogen chloride) | -26.1 |
| NNc1ccsn1 + ClCl (chlorine) = NNc1nscc1Cl + Cl (hydrogen chloride) | -27.4 |
| NNc1cnc[nH]1 + ClCl (chlorine) = NNc1[nH]cnc1Cl + Cl (hydrogen chloride) | -29.1 |
| NNc1cncc(O)c1 + O[N+](=O)[O-] (nitric acid) = NNc1cc(O)cnc1[N+](=O)[O-] + O (water) | -31.5 |
| NNc1cnccc1Cc1cc2n[nH]cc2cc1NO + ClCl (chlorine) = NNc1cnccc1C(Cl)c1cc2n[nH]cc2cc1NO + Cl (hydrogen chloride) | -28.0 |
| NNc1cnccn1 + O[N+](=O)[O-] (nitric acid) = NNc1cncc([N+](=O)[O-])n1 + O (water) | -27.6 |